Tautomers, computed (gas phase, 298.15 K, machine-learned potential, ±0.4 kcal/mol):

tautomer A	tautomer B	ΔH (A to B) (kcal/mol)	ΔG (A to B) (kcal/mol)
N=C(O)c1cc(F)on1	NC(=O)c1cc(F)on1	-13.5	-13.9
N=C(O)c1ccno1	NC(=O)c1ccno1	-12.2	-12.7